**Calculated electron affinities of radicals (isolated molecules, 298.15 K, from a machine-learned potential, ±2 kJ/mol)**

radical: anion | electron affinity (kJ/mol)
COC1=C[N]c2cc(N)ccc21: COc1c[n-]c2cc(N)ccc12 | 180
COc1c[nH]c2cc([NH])ccc12: COc1c[nH]c2cc([NH-])ccc12 | 140